## Acidities (calculated, gas phase, 298.15 K, ±0.02 eV)

### CC(=O)c1cc(C#N)nc(CN)n1

ion formed,atom,deprotonation enthalpy (eV)
[CH2-]C(=O)c1cc(C#N)nc(CN)n1,C,14.931
CC(=O)c1cc(C#N)nc(C[NH-])n1,N,16.058

### CC(=O)c1cc(C(C)(C)C)ncn1

ion formed,atom,deprotonation enthalpy (eV)
[CH2-]C(=O)c1cc(C(C)(C)C)ncn1,C,15.438

### CC(=O)c1cc(C(C)C)nc(N)n1

ion formed,atom,deprotonation enthalpy (eV)
CC(=O)c1cc(C(C)C)nc([NH-])n1,N,15.394
[CH2-]C(=O)c1cc(C(C)C)nc(N)n1,C,15.554

### CC(=O)c1cc(C(N)=O)nc(S)n1

ion formed,atom,deprotonation enthalpy (eV)
CC(=O)c1cc(C(N)=O)nc([S-])n1,S,14.126
CC(=O)c1cc(C([NH-])=O)nc(S)n1,N,15.158
[CH2-]C(=O)c1cc(C(N)=O)nc(S)n1,C,15.173

### CC(=O)c1cc(CO)nc(-c2ccccc2)n1

ion formed,atom,deprotonation enthalpy (eV)
[CH2-]C(=O)c1cc(CO)nc(-c2ccccc2)n1,C,15.209
CC(=O)c1cc(C[O-])nc(-c2ccccc2)n1,O,15.637